Computed bond lengths and angles (isolated molecules, atoms numbered as in the SMILES, hydrogens last):

**F[C@H]1C[C@]1(S)SCBr**

{"bond": "F1-C2", "length_angstrom": 1.358}
{"bond": "C2-C3", "length_angstrom": 1.483}
{"bond": "C3-C4", "length_angstrom": 1.525}
{"bond": "C4-S5", "length_angstrom": 1.778}
{"bond": "C4-S6", "length_angstrom": 1.783}
{"bond": "S6-C7", "length_angstrom": 1.774}
{"bond": "C7-Br8", "length_angstrom": 1.955}
{"bond": "C4-C2", "length_angstrom": 1.507}

{"angle": "F1-C2-C3", "value_degrees": 118.2}
{"angle": "F1-C2-C4", "value_degrees": 118.3}
{"angle": "C3-C2-C4", "value_degrees": 61.3}
{"angle": "C2-C3-C4", "value_degrees": 60.1}
{"angle": "C3-C4-S5", "value_degrees": 117.3}
{"angle": "C3-C4-S6", "value_degrees": 113.5}
{"angle": "C3-C4-C2", "value_degrees": 58.5}
{"angle": "S5-C4-S6", "value_degrees": 118.6}
{"angle": "S5-C4-C2", "value_degrees": 118.6}
{"angle": "S6-C4-C2", "value_degrees": 116.2}
{"angle": "C4-S6-C7", "value_degrees": 100.3}
{"angle": "S6-C7-Br8", "value_degrees": 115.0}

**F[C@H]1C[C@]2(CCc3cccnc3)C[C@]2(CSc2ccccc2)C1**

{"bond": "F1-C2", "length_angstrom": 1.391}
{"bond": "C2-C3", "length_angstrom": 1.525}
{"bond": "C3-C4", "length_angstrom": 1.515}
{"bond": "C4-C5", "length_angstrom": 1.505}
{"bond": "C5-C6", "length_angstrom": 1.536}
{"bond": "C6-C7", "length_angstrom": 1.501}
{"bond": "C7:C8", "length_angstrom": 1.392}
{"bond": "C8:C9", "length_angstrom": 1.387}
{"bond": "C9:C10", "length_angstrom": 1.390}
{"bond": "C10:N11", "length_angstrom": 1.335}
{"bond": "N11:C12", "length_angstrom": 1.334}
{"bond": "C4-C13", "length_angstrom": 1.509}
{"bond": "C13-C14", "length_angstrom": 1.510}
{"bond": "C14-C15", "length_angstrom": 1.504}
{"bond": "C15-S16", "length_angstrom": 1.820}
{"bond": "S16-C17", "length_angstrom": 1.772}
{"bond": "C17:C18", "length_angstrom": 1.396}
{"bond": "C18:C19", "length_angstrom": 1.390}
{"bond": "C19:C20", "length_angstrom": 1.392}
{"bond": "C20:C21", "length_angstrom": 1.391}
{"bond": "C21:C22", "length_angstrom": 1.392}
{"bond": "C14-C23", "length_angstrom": 1.513}
{"bond": "C23-C2", "length_angstrom": 1.524}
{"bond": "C14-C4", "length_angstrom": 1.522}
{"bond": "C22:C17", "length_angstrom": 1.395}
{"bond": "C12:C7", "length_angstrom": 1.394}

{"angle": "F1-C2-C3", "value_degrees": 110.8}
{"angle": "F1-C2-C23", "value_degrees": 110.9}
{"angle": "C3-C2-C23", "value_degrees": 106.0}
{"angle": "C2-C3-C4", "value_degrees": 105.3}
{"angle": "C3-C4-C5", "value_degrees": 117.4}
{"angle": "C3-C4-C13", "value_degrees": 115.6}
{"angle": "C3-C4-C14", "value_degrees": 107.1}
{"angle": "C5-C4-C13", "value_degrees": 119.6}
{"angle": "C5-C4-C14", "value_degrees": 124.5}
{"angle": "C13-C4-C14", "value_degrees": 59.7}
{"angle": "C4-C5-C6", "value_degrees": 113.1}
{"angle": "C5-C6-C7", "value_degrees": 112.7}
{"angle": "C6-C7-C8", "value_degrees": 121.4}
{"angle": "C6-C7-C12", "value_degrees": 121.5}

**FC(F)N1[C@H](Cl)C[C@H]2O[C@H](F)C[C@H]2[C@H]1S[C@@H]1CCCSC1**

{"bond": "F1-C2", "length_angstrom": 1.360}
{"bond": "C2-F3", "length_angstrom": 1.383}
{"bond": "C2-N4", "length_angstrom": 1.391}
{"bond": "N4-C5", "length_angstrom": 1.435}
{"bond": "C5-Cl6", "length_angstrom": 1.815}
{"bond": "C5-C7", "length_angstrom": 1.517}
{"bond": "C7-C8", "length_angstrom": 1.524}
{"bond": "C8-O9", "length_angstrom": 1.439}
{"bond": "O9-C10", "length_angstrom": 1.385}
{"bond": "C10-F11", "length_angstrom": 1.390}
{"bond": "C10-C12", "length_angstrom": 1.515}
{"bond": "C12-C13", "length_angstrom": 1.526}
{"bond": "C13-C14", "length_angstrom": 1.526}
{"bond": "C14-S15", "length_angstrom": 1.806}
{"bond": "S15-C16", "length_angstrom": 1.827}
{"bond": "C16-C17", "length_angstrom": 1.524}
{"bond": "C17-C18", "length_angstrom": 1.527}
{"bond": "C18-C19", "length_angstrom": 1.520}
{"bond": "C19-S20", "length_angstrom": 1.807}
{"bond": "S20-C21", "length_angstrom": 1.805}
{"bond": "C14-N4", "length_angstrom": 1.465}
{"bond": "C21-C16", "length_angstrom": 1.523}
{"bond": "C13-C8", "length_angstrom": 1.533}

{"angle": "F1-C2-F3", "value_degrees": 103.9}
{"angle": "F1-C2-N4", "value_degrees": 110.4}
{"angle": "F3-C2-N4", "value_degrees": 112.9}
{"angle": "C2-N4-C5", "value_degrees": 116.4}
{"angle": "C2-N4-C14", "value_degrees": 123.7}
{"angle": "C5-N4-C14", "value_degrees": 114.7}
{"angle": "N4-C5-Cl6", "value_degrees": 109.7}
{"angle": "N4-C5-C7", "value_degrees": 112.4}
{"angle": "Cl6-C5-C7", "value_degrees": 110.1}
{"angle": "C5-C7-C8", "value_degrees": 113.2}
{"angle": "C7-C8-O9", "value_degrees": 107.9}
{"angle": "C7-C8-C13", "value_degrees": 113.5}
{"angle": "O9-C8-C13", "value_degrees": 104.7}
{"angle": "C8-O9-C10", "value_degrees": 110.3}

**FC(F)N1[C@H](Cl)C[C@@H]2O[C@H](F)C[C@H]2[C@H]1S[C@H]1CCCSC1**

{"bond": "F1-C2", "length_angstrom": 1.366}
{"bond": "C2-F3", "length_angstrom": 1.349}
{"bond": "C2-N4", "length_angstrom": 1.417}
{"bond": "N4-C5", "length_angstrom": 1.433}
{"bond": "C5-Cl6", "length_angstrom": 1.841}
{"bond": "C5-C7", "length_angstrom": 1.538}
{"bond": "C7-C8", "length_angstrom": 1.514}
{"bond": "C8-O9", "length_angstrom": 1.431}
{"bond": "O9-C10", "length_angstrom": 1.388}
{"bond": "C10-F11", "length_angstrom": 1.388}
{"bond": "C10-C12", "length_angstrom": 1.522}
{"bond": "C12-C13", "length_angstrom": 1.520}
{"bond": "C13-C14", "length_angstrom": 1.523}
{"bond": "C14-S15", "length_angstrom": 1.827}
{"bond": "S15-C16", "length_angstrom": 1.821}
{"bond": "C16-C17", "length_angstrom": 1.526}
{"bond": "C17-C18", "length_angstrom": 1.527}
{"bond": "C18-C19", "length_angstrom": 1.521}
{"bond": "C19-S20", "length_angstrom": 1.806}
{"bond": "S20-C21", "length_angstrom": 1.806}
{"bond": "C14-N4", "length_angstrom": 1.472}
{"bond": "C21-C16", "length_angstrom": 1.523}
{"bond": "C13-C8", "length_angstrom": 1.513}

{"angle": "F1-C2-F3", "value_degrees": 106.2}
{"angle": "F1-C2-N4", "value_degrees": 112.8}
{"angle": "F3-C2-N4", "value_degrees": 109.9}
{"angle": "C2-N4-C5", "value_degrees": 117.0}
{"angle": "C2-N4-C14", "value_degrees": 113.5}
{"angle": "C5-N4-C14", "value_degrees": 118.7}
{"angle": "N4-C5-Cl6", "value_degrees": 112.8}
{"angle": "N4-C5-C7", "value_degrees": 112.0}
{"angle": "Cl6-C5-C7", "value_degrees": 109.9}
{"angle": "C5-C7-C8", "value_degrees": 108.9}
{"angle": "C7-C8-O9", "value_degrees": 114.1}
{"angle": "C7-C8-C13", "value_degrees": 109.9}
{"angle": "O9-C8-C13", "value_degrees": 105.4}
{"angle": "C8-O9-C10", "value_degrees": 109.3}

**FC(F)N1[C@H](Cl)C[C@@H]2O[C@H](F)C[C@@H]2[C@H]1S[C@H]1CCCSC1**

{"bond": "F1-C2", "length_angstrom": 1.379}
{"bond": "C2-F3", "length_angstrom": 1.360}
{"bond": "C2-N4", "length_angstrom": 1.395}
{"bond": "N4-C5", "length_angstrom": 1.453}
{"bond": "C5-Cl6", "length_angstrom": 1.780}
{"bond": "C5-C7", "length_angstrom": 1.515}
{"bond": "C7-C8", "length_angstrom": 1.527}
{"bond": "C8-O9", "length_angstrom": 1.427}
{"bond": "O9-C10", "length_angstrom": 1.386}
{"bond": "C10-F11", "length_angstrom": 1.389}
{"bond": "C10-C12", "length_angstrom": 1.528}
{"bond": "C12-C13", "length_angstrom": 1.534}
{"bond": "C13-C14", "length_angstrom": 1.538}
{"bond": "C14-S15", "length_angstrom": 1.829}
{"bond": "S15-C16", "length_angstrom": 1.819}
{"bond": "C16-C17", "length_angstrom": 1.525}
{"bond": "C17-C18", "length_angstrom": 1.527}
{"bond": "C18-C19", "length_angstrom": 1.521}
{"bond": "C19-S20", "length_angstrom": 1.807}
{"bond": "S20-C21", "length_angstrom": 1.806}
{"bond": "C14-N4", "length_angstrom": 1.457}
{"bond": "C21-C16", "length_angstrom": 1.523}
{"bond": "C13-C8", "length_angstrom": 1.531}

{"angle": "F1-C2-F3", "value_degrees": 104.3}
{"angle": "F1-C2-N4", "value_degrees": 114.2}
{"angle": "F3-C2-N4", "value_degrees": 109.4}
{"angle": "C2-N4-C5", "value_degrees": 121.3}
{"angle": "C2-N4-C14", "value_degrees": 118.2}
{"angle": "C5-N4-C14", "value_degrees": 113.2}
{"angle": "N4-C5-Cl6", "value_degrees": 111.8}
{"angle": "N4-C5-C7", "value_degrees": 111.8}
{"angle": "Cl6-C5-C7", "value_degrees": 111.4}
{"angle": "C5-C7-C8", "value_degrees": 107.1}
{"angle": "C7-C8-O9", "value_degrees": 112.1}
{"angle": "C7-C8-C13", "value_degrees": 113.1}
{"angle": "O9-C8-C13", "value_degrees": 103.4}
{"angle": "C8-O9-C10", "value_degrees": 109.0}

**F[C@@H]1C[C@@H]2CCCC[C@@H]2C1**

{"bond": "F1-C2", "length_angstrom": 1.401}
{"bond": "C2-C3", "length_angstrom": 1.528}
{"bond": "C3-C4", "length_angstrom": 1.529}
{"bond": "C4-C5", "length_angstrom": 1.529}
{"bond": "C5-C6", "length_angstrom": 1.524}
{"bond": "C6-C7", "length_angstrom": 1.524}
{"bond": "C7-C8", "length_angstrom": 1.526}
{"bond": "C8-C9", "length_angstrom": 1.526}
{"bond": "C9-C10", "length_angstrom": 1.537}
{"bond": "C10-C2", "length_angstrom": 1.533}
{"bond": "C9-C4", "length_angstrom": 1.538}

{"angle": "F1-C2-C3", "value_degrees": 109.9}
{"angle": "F1-C2-C10", "value_degrees": 109.5}
{"angle": "C3-C2-C10", "value_degrees": 106.1}
{"angle": "C2-C3-C4", "value_degrees": 105.2}
{"angle": "C3-C4-C5", "value_degrees": 112.3}
{"angle": "C3-C4-C9", "value_degrees": 101.9}
{"angle": "C5-C4-C9", "value_degrees": 112.0}
{"angle": "C4-C5-C6", "value_degrees": 111.6}
{"angle": "C5-C6-C7", "value_degrees": 110.2}
{"angle": "C6-C7-C8", "value_degrees": 110.6}
{"angle": "C7-C8-C9", "value_degrees": 112.8}
{"angle": "C8-C9-C10", "value_degrees": 115.1}
{"angle": "C8-C9-C4", "value_degrees": 114.2}
{"angle": "C10-C9-C4", "value_degrees": 103.7}